A distorted molecule: computed positions (Å), relaxed positions (Å), forces (kJ/mol/Å, ±0.9) and work on the way back, half of force times distance (kJ/mol); atoms in the order of the SMILES, hydrogens last

# O=C(CN[N+](=O)[O-])OCF

atom x y z x0 y0 z0 Fx Fy Fz work
O1 -0.327 0.060 1.296 -0.327 0.060 1.296 4.3 4.9 -2.1 0.0
C2 0.319 -0.099 0.301 0.319 -0.099 0.301 -10.0 -8.1 4.6 0.0
C3 0.296 0.825 -0.896 0.296 0.825 -0.896 18.2 -9.6 -12.5 0.0
N4 -0.809 1.750 -0.864 -0.809 1.750 -0.864 -75.3 -115.4 -27.9 0.0
N5 -2.067 1.147 -0.907 -2.067 1.147 -0.907 -71.4 -288.2 -130.9 0.0
O6 -2.150 -0.295 -1.551 -2.131 0.038 -1.403 47.4 549.1 243.6 109.9
O7 -2.987 1.818 -0.490 -2.987 1.818 -0.490 102.2 -152.9 -82.6 0.0
O8 1.186 -1.115 0.090 1.186 -1.115 0.090 -1.1 7.1 -2.6 0.0
C9 1.368 -1.991 1.174 1.368 -1.991 1.174 -1.3 2.0 0.8 0.0
F10 2.292 -1.456 2.022 2.292 -1.456 2.022 0.1 -0.7 -0.6 0.0
H11 0.272 0.245 -1.812 0.272 0.245 -1.812 -8.8 -0.3 1.0 0.0
H12 1.212 1.413 -0.895 1.212 1.413 -0.895 0.9 4.0 1.1 0.0
H13 -0.826 2.397 -0.088 -0.826 2.397 -0.088 -4.7 7.9 8.7 0.0
H14 0.439 -2.125 1.717 0.439 -2.125 1.717 -0.4 -0.7 -1.0 0.0
H15 1.765 -2.909 0.757 1.765 -2.909 0.757 -0.2 1.0 0.2 0.0

Sum of the work: 109.9 kJ/mol. Energy above the relaxed shape: 175.9 kJ/mol